**Bonds broken and formed, calculated (gas phase, 298.15 K, bond dissociation enthalpies in kJ/mol, ±2 kJ/mol)**

O=C(O)COc1cccc(S)c1 + C → CC(=O)O + COc1cccc(S)c1
Broken: C-C in O=C(O)COc1cccc(S)c1 363.5, C-H in C 438.0
Formed: C-C in CC(=O)O 392.3, C-H in COc1cccc(S)c1 409.0
ΔH = 801.5 - 801.3 = 0.2 kJ/mol

O=C(CCc1ccccc1)NCC1CC1 + C → CC1CC1 + CNC(=O)CCc1ccccc1
Broken: C-C in O=C(CCc1ccccc1)NCC1CC1 391.4, C-H in C 438.0
Formed: C-C in CC1CC1 412.3, C-H in CNC(=O)CCc1ccccc1 392.9
ΔH = 829.4 - 805.2 = 24.2 kJ/mol